Vibrations of C[C@H]1C[C@H]([C@H](O)C(C)(C)C[Si](C)(C)C)CCS1, C14H30OSSi (computed, gas phase, harmonic)

Harmonic vibrations (cm^-1): 26, 36, 42, 77, 83, 119, 146, 146, 150, 162, 182, 188, 200, 212, 222, 224, 231, 244, 250, 270, 279, 286, 304, 313, 332, 347, 359, 378, 384, 403, 440, 482, 545, 596, 615, 647, 670, 678, 683, 698, 703, 708, 722, 780, 790, 808, 810, 862, 865, 868, 879, 907, 923, 946, 953, 973, 1005, 1013, 1023, 1027, 1048, 1072, 1097, 1108, 1122, 1148, 1172, 1184, 1210, 1253, 1258, 1261, 1270, 1284, 1288, 1289, 1296, 1298, 1322, 1338, 1342, 1342, 1378, 1392, 1398, 1408, 1412, 1420, 1425, 1446, 1459, 1461, 1461, 1471, 1472, 1474, 1478, 1478, 1488, 1495, 1500, 1506, 1508, 1518, 1528, 2968, 2980, 3009, 3020, 3024, 3025, 3027, 3031, 3035, 3036, 3037, 3049, 3056, 3064, 3072, 3096, 3100, 3102, 3103, 3105, 3107, 3108, 3108, 3111, 3114, 3115, 3121, 3123, 3128, 3856
Zero-point energy: 262.5 kcal/mol
Entropy at 298.15 K (vibrations below 60 cm^-1 counted as 60): 639.2 J/(mol K)
Rotational constants (GHz): 0.641, 0.188, 0.169